## Bond strengths, computed (isolated molecules, 298.15 K, ±0.5 kcal/mol)

### CN(C)c1onc(Br)c1S

bond,radicals formed,bond dissociation enthalpy (kcal/mol)
C-N,[CH3] + C[N]c1onc(Br)c1S,63.2
C-N,C[N]C + Sc1[c]onc1Br,106.9
C-Br,CN(C)c1on[c]c1S + [Br],83.5
C-S,CN(C)c1[c]c(Br)no1 + [SH],95.4
C-H,[CH2]N(C)c1onc(Br)c1S + [H],92.9
S-H,CN(C)c1onc(Br)c1[S] + [H],71.7

### CN(C)c1sc(S)nc1C(N)=O

bond,radicals formed,bond dissociation enthalpy (kcal/mol)
C-N,[CH3] + C[N]c1sc(S)nc1C(N)=O,61.9
C-N,C[N]C + NC(=O)c1[c]sc(S)n1,100.3
C-S,CN(C)c1s[c]nc1C(N)=O + [SH],85.2
C-C,CN(C)c1[c]nc(S)s1 + N[C]=O,105.4
C-N,CN(C)c1sc(S)nc1[C]=O + [NH2],101.1
C-H,[CH2]N(C)c1sc(S)nc1C(N)=O + [H],91.0
S-H,CN(C)c1sc([S])nc1C(N)=O + [H],72.7
N-H,CN(C)c1sc(S)nc1C([NH])=O + [H],114.6